**Reaction enthalpies from bond strengths, computed (isolated molecules, 298.15 K, bond dissociation enthalpies in kJ/mol, machine-learned potential, ±2 kJ/mol)**

CC(=O)C(NC(=O)c1ccccc1)C1CC1 + Br → CBr + O=CC(NC(=O)c1ccccc1)C1CC1; broken C-C in CC(=O)C(NC(=O)c1ccccc1)C1CC1 366.4, Br-H in Br 364.7; formed C-Br in CBr 293.5, C-H in O=CC(NC(=O)c1ccccc1)C1CC1 384.2; ΔH 731.1 - 677.7 = 53.4 kJ/mol

OCCC1CC2SNCC2S1 + N → NO + CCC1CC2SNCC2S1; broken O-C in OCCC1CC2SNCC2S1 395.8, N-H in N 448.6; formed O-N in NO 265.9, C-H in CCC1CC2SNCC2S1 426.0; ΔH 844.4 - 691.9 = 152.5 kJ/mol

C=CC(Br)CCc1ccccc1 + ClCl → ClC(Br)CCc1ccccc1 + C=CCl; broken C-C in C=CC(Br)CCc1ccccc1 419.8, Cl-Cl in ClCl 242.0; formed C-Cl in ClC(Br)CCc1ccccc1 338.0, C-Cl in C=CCl 396.0; ΔH 661.8 - 734.0 = -72.2 kJ/mol

NCNC(=O)NCC(F)(F)F + N → NNCC(F)(F)F + NCNC=O; broken N-C in NCNC(=O)NCC(F)(F)F 400.1, N-H in N 448.6; formed N-N in NNCC(F)(F)F 275.3, C-H in NCNC=O 393.4; ΔH 848.7 - 668.7 = 180.0 kJ/mol